# Enthalpies of homolysis of NN1CCC(C(F)(F)F)CC1, calculated (gas phase, 298.15 K, ±2 kJ/mol)

bond  radicals formed                               enthalpy of homolysis (kJ/mol)
N-N   [NH2] (amino radical) + FC(F)(F)C1CC[N]CC1    271
N-H   [NH]N1CCC(C(F)(F)F)CC1 + [H] (hydrogen atom)  343
C-H   NN1[CH]CC(C(F)(F)F)CC1 + [H] (hydrogen atom)  390
C-H   NN1CC[C](C(F)(F)F)CC1 + [H] (hydrogen atom)   418
C-C   NN1CC[CH]CC1 + F[C](F)F                       423
C-H   NN1C[CH]C(C(F)(F)F)CC1 + [H] (hydrogen atom)  424
C-F   NN1CCC([C](F)F)CC1 + [F] (fluorine atom)      535